# Conformers, computed (gas phase, atoms numbered as in the SMILES, hydrogens last, ±0.004 eV)

## CC#C[C@H](C#N)CC(F)F

| conformer | shape | ΔE (eV) |
| --- | --- | --- |
| 1 | C3-C4-C7-C8 -61°; C4-C7-C8-F9 -179° | 0.000 |
| 2 | C3-C4-C7-C8 -176°; C4-C7-C8-F9 61° | 0.005 |
| 3 | C3-C4-C7-C8 68°; C4-C7-C8-F9 173° | 0.079 |
| 4 | C3-C4-C7-C8 -162°; C4-C7-C8-F9 -59° | 0.085 |
| 5 | C3-C4-C7-C8 54°; C4-C7-C8-F9 -75° | 0.179 |

## CC#C[C@H](C#N)CCl

| conformer | shape | ΔE (eV) |
| --- | --- | --- |
| 1 | C3-C4-C7-Cl8 -174° | 0.000 |
| 2 | C3-C4-C7-Cl8 -65° | 0.009 |
| 3 | C3-C4-C7-Cl8 62° | 0.041 |